Calculated bond dissociation enthalpies (gas phase, 298.15 K, ±2 kJ/mol)

**[SiH3]Cc1ccncc1**

{"bond": "C-H", "radicals_formed": "[SiH3]Cc1[c]cncc1 + [H]", "bond_dissociation_enthalpy_kj_per_mol": 474}
{"bond": "C-H", "radicals_formed": "[SiH3]Cc1c[c]ncc1 + [H]", "bond_dissociation_enthalpy_kj_per_mol": 449}
{"bond": "C-C", "radicals_formed": "[CH2][SiH3] + [c]1ccncc1", "bond_dissociation_enthalpy_kj_per_mol": 424}
{"bond": "Si-H", "radicals_formed": "[SiH2]Cc1ccncc1 + [H]", "bond_dissociation_enthalpy_kj_per_mol": 386}
{"bond": "C-H", "radicals_formed": "[SiH3][CH]c1ccncc1 + [H]", "bond_dissociation_enthalpy_kj_per_mol": 378}
{"bond": "C-Si", "radicals_formed": "[SiH3] + [CH2]c1ccncc1", "bond_dissociation_enthalpy_kj_per_mol": 319}

**CN(C)c1cccc(C(=O)C[N+](=O)[O-])c1**

{"bond": "C-H", "radicals_formed": "CN(C)c1cc[c]c(C(=O)C[N+](=O)[O-])c1 + [H]", "bond_dissociation_enthalpy_kj_per_mol": 472}
{"bond": "C-H", "radicals_formed": "CN(C)c1c[c]cc(C(=O)C[N+](=O)[O-])c1 + [H]", "bond_dissociation_enthalpy_kj_per_mol": 472}
{"bond": "C-H", "radicals_formed": "CN(C)c1[c]ccc(C(=O)C[N+](=O)[O-])c1 + [H]", "bond_dissociation_enthalpy_kj_per_mol": 467}
{"bond": "C-H", "radicals_formed": "CN(C)c1[c]c(C(=O)C[N+](=O)[O-])ccc1 + [H]", "bond_dissociation_enthalpy_kj_per_mol": 463}
{"bond": "C-C", "radicals_formed": "CN(C)c1c[c]ccc1 + O=[C]C[N+](=O)[O-]", "bond_dissociation_enthalpy_kj_per_mol": 421}
{"bond": "C-H", "radicals_formed": "CN(C)c1cccc(C(=O)[CH][N+](=O)[O-])c1 + [H]", "bond_dissociation_enthalpy_kj_per_mol": 409}
{"bond": "C-N", "radicals_formed": "C[N]C + O=C(C[N+](=O)[O-])c1c[c]ccc1", "bond_dissociation_enthalpy_kj_per_mol": 404}
{"bond": "C-H", "radicals_formed": "[CH2]N(C)c1cccc(C(=O)C[N+](=O)[O-])c1 + [H]", "bond_dissociation_enthalpy_kj_per_mol": 378}
{"bond": "C-C", "radicals_formed": "CN(C)c1cccc([C]=O)c1 + [CH2][N+](=O)[O-]", "bond_dissociation_enthalpy_kj_per_mol": 338}
{"bond": "C-N", "radicals_formed": "[CH3] + C[N]c1cccc(C(=O)C[N+](=O)[O-])c1", "bond_dissociation_enthalpy_kj_per_mol": 302}
{"bond": "C-N", "radicals_formed": "[CH2]C(=O)c1cccc(N(C)C)c1 + O=[N+][O-]", "bond_dissociation_enthalpy_kj_per_mol": 217}